Computed conformers (gas phase, atoms numbered as in the SMILES, hydrogens last, from a machine-learned potential, ±0.004 eV)

**C[C@@H]1CC[C@@H](S(C)(=O)=O)C[C@@H]1Cc1ccccc1**

conformer	shape	energy above the lowest (eV)
1	C4-C5-S6-C7 -175°; C10-C11-C12-C13 49°; C11-C12-C13-C14 65°; C1 on C2 equatorial; S6 on C5 equatorial; C12 on C11 axial	0.000
2	C4-C5-S6-C7 68°; C10-C11-C12-C13 59°; C11-C12-C13-C14 -102°; C1 on C2 equatorial; S6 on C5 equatorial; C12 on C11 axial	0.046
3	C4-C5-S6-C7 -59°; C10-C11-C12-C13 62°; C11-C12-C13-C14 82°; C1 on C2 equatorial; S6 on C5 equatorial; C12 on C11 axial	0.048
4	C4-C5-S6-C7 -60°; C10-C11-C12-C13 60°; C11-C12-C13-C14 75°; C1 on C2 equatorial; S6 on C5 equatorial; C12 on C11 axial	0.050
5	C4-C5-S6-C7 -176°; C10-C11-C12-C13 63°; C11-C12-C13-C14 -111°; C1 on C2 axial; S6 on C5 axial; C12 on C11 equatorial	0.077

**C[C@@H]1CC[C@@H](S(C)(=O)=O)C[C@H]1Cc1ccccc1**

conformer	shape	energy above the lowest (eV)
1	C4-C5-S6-C7 -176°; C10-C11-C12-C13 -57°; C11-C12-C13-C14 107°; C1 on C2 equatorial; S6 on C5 equatorial; C12 on C11 equatorial	0.000
2	C4-C5-S6-C7 -62°; C10-C11-C12-C13 -62°; C11-C12-C13-C14 104°; C1 on C2 equatorial; S6 on C5 equatorial; C12 on C11 equatorial	0.035
3	C4-C5-S6-C7 63°; C10-C11-C12-C13 58°; C11-C12-C13-C14 -94°; C1 on C2 equatorial; S6 on C5 equatorial; C12 on C11 equatorial	0.035
4	C4-C5-S6-C7 67°; C10-C11-C12-C13 -59°; C11-C12-C13-C14 108°; C1 on C2 equatorial; S6 on C5 equatorial; C12 on C11 equatorial	0.047
5	C4-C5-S6-C7 -177°; C10-C11-C12-C13 60°; C11-C12-C13-C14 86°; C1 on C2 equatorial; S6 on C5 equatorial; C12 on C11 equatorial	0.057

**C[C@@H]1CC[C@H](S(C)(=O)=O)C[C@@H]1Cc1ccccc1**

conformer	shape	energy above the lowest (eV)
1	C4-C5-S6-C7 175°; C10-C11-C12-C13 65°; C11-C12-C13-C14 73°; C1 on C2 axial; S6 on C5 equatorial; C12 on C11 equatorial	0.000
2	C4-C5-S6-C7 62°; C10-C11-C12-C13 178°; C11-C12-C13-C14 117°; C1 on C2 axial; S6 on C5 equatorial; C12 on C11 equatorial	0.020
3	C4-C5-S6-C7 174°; C10-C11-C12-C13 174°; C11-C12-C13-C14 -67°; C1 on C2 axial; S6 on C5 equatorial; C12 on C11 equatorial	0.025
4	C4-C5-S6-C7 62°; C10-C11-C12-C13 69°; C11-C12-C13-C14 77°; C1 on C2 axial; S6 on C5 equatorial; C12 on C11 equatorial	0.028
5	C4-C5-S6-C7 -64°; C10-C11-C12-C13 175°; C11-C12-C13-C14 112°; C1 on C2 axial; S6 on C5 equatorial; C12 on C11 equatorial	0.035

**C[C@@H]1CC[C@@H](S)C[C@@H]1F**

conformer	shape	energy above the lowest (eV)
1	C4-C5-S6-H19 61°; C1 on C2 equatorial; S6 on C5 equatorial; F9 on C8 axial	0.000
2	C4-C5-S6-H19 -62°; C1 on C2 equatorial; S6 on C5 equatorial; F9 on C8 axial	0.012
3	C4-C5-S6-H19 -55°	0.275
4	C4-C5-S6-H19 -65°	0.281
5	C4-C5-S6-H19 64°	0.301